Bond strengths (calculated, isolated molecules, 298.15 K, ±0.6 kcal/mol)

**CS(=O)(=O)c1cccc(C(=O)CC(=O)O)c1**

bond: radicals formed, bond dissociation enthalpy (kcal/mol)
C-H: CS(=O)(=O)c1[c]ccc(C(=O)CC(=O)O)c1 + [H], 114.6
C-H: CS(=O)(=O)c1cc[c]c(C(=O)CC(=O)O)c1 + [H], 113.7
C-H: CS(=O)(=O)c1c[c]cc(C(=O)CC(=O)O)c1 + [H], 113.4
C-H: CS(=O)(=O)c1[c]c(C(=O)CC(=O)O)ccc1 + [H], 113.2
O-H: CS(=O)(=O)c1cccc(C(=O)CC([O])=O)c1 + [H], 110.3
C-O: CS(=O)(=O)c1cccc(C(=O)C[C]=O)c1 + [OH], 108.8
C-H: [CH2]S(=O)(=O)c1cccc(C(=O)CC(=O)O)c1 + [H], 104.3
C-C: CS(=O)(=O)c1c[c]ccc1 + O=[C]CC(=O)O, 99.0
C-H: CS(=O)(=O)c1cccc(C(=O)[CH]C(=O)O)c1 + [H], 92.0
C-C: [CH2]C(=O)c1cccc(S(C)(=O)=O)c1 + O=[C]O, 84.8
C-S: C[S](=O)=O + O=C(O)CC(=O)c1c[c]ccc1, 82.4
C-C: CS(=O)(=O)c1cccc([C]=O)c1 + [CH2]C(=O)O, 79.3
C-S: [CH3] + O=C(O)CC(=O)c1cccc([S](=O)=O)c1, 72.4

**CS(=O)(=O)c1cccc(C(=O)CC(F)(F)F)c1**

C-F: CS(=O)(=O)c1cccc(C(=O)C[C](F)F)c1 + [F], 126.2
C-H: CS(=O)(=O)c1[c]ccc(C(=O)CC(F)(F)F)c1 + [H], 114.8
C-H: CS(=O)(=O)c1c[c]cc(C(=O)CC(F)(F)F)c1 + [H], 113.5
C-H: CS(=O)(=O)c1[c]c(C(=O)CC(F)(F)F)ccc1 + [H], 113.2
C-H: CS(=O)(=O)c1cc[c]c(C(=O)CC(F)(F)F)c1 + [H], 113.1
C-H: [CH2]S(=O)(=O)c1cccc(C(=O)CC(F)(F)F)c1 + [H], 104.5
C-H: CS(=O)(=O)c1cccc(C(=O)[CH]C(F)(F)F)c1 + [H], 98.5
C-C: CS(=O)(=O)c1c[c]ccc1 + O=[C]CC(F)(F)F, 98.0
C-C: [CH2]C(=O)c1cccc(S(C)(=O)=O)c1 + F[C](F)F, 91.2
C-C: CS(=O)(=O)c1cccc([C]=O)c1 + [CH2]C(F)(F)F, 84.1
C-S: C[S](=O)=O + O=C(CC(F)(F)F)c1c[c]ccc1, 82.5
C-S: [CH3] + O=C(CC(F)(F)F)c1cccc([S](=O)=O)c1, 72.6